**Deprotonation enthalpies, calculated (isolated molecules, 298.15 K, ±0.02 eV)**

CC(=O)c1cncc(C)c1

ion formed: atom; deprotonation enthalpy (eV)
[CH2-]C(=O)c1cncc(C)c1: C; 15.551

CC(=O)c1cncc(C2CC2)c1

[CH2-]C(=O)c1cncc(C2CC2)c1: C; 15.530

CC(=O)c1cncc(Cc2ccccc2)c1

[CH2-]C(=O)c1cncc(Cc2ccccc2)c1: C; 15.485